Computed effects of one substituent (gas phase, 298.15 K, from a machine-learned potential, ±2 kJ/mol)

Bond dissociation enthalpy:

substituent: molecule, product, bond dissociation enthalpy (kJ/mol)
aminomethyl: CC(C)CC(CN)CO, CC(C)CC([CH]O)CN + [H], 391.1
mercapto: CC(C)CC(S)CO, CC(C)CC(S)[CH]O + [H], 393.0
2-hydroxyethyl: CC(C)CC(CO)CCO, CC(C)CC([CH]O)CCO + [H], 394.1
H: CC(C)CCCO, CC(C)CC[CH]O + [H], 396.7
4-aminophenyl: CC(C)CC(CO)c1ccc(N)cc1, CC(C)CC([CH]O)c1ccc(N)cc1 + [H], 403.0

Deprotonation enthalpy:

substituent: molecule, product, deprotonation enthalpy (kJ/mol)
cyano: CN(CC(N)=O)C(=O)CC#N, CN([CH-]C(N)=O)C(=O)CC#N, 1470.2
bromo: CN(CC(N)=O)C(=O)CBr, CN([CH-]C(N)=O)C(=O)CBr, 1491.9
ethynyl: C#CCC(=O)N(C)CC(N)=O, C#CCC(=O)N(C)[CH-]C(N)=O, 1498.6
phenyl: CN(CC(N)=O)C(=O)Cc1ccccc1, CN([CH-]C(N)=O)C(=O)Cc1ccccc1, 1501.2
methyl: CCC(=O)N(C)CC(N)=O, CCC(=O)N(C)[CH-]C(N)=O, 1514.4

Proton affinity:

substituent: molecule, product, proton affinity (kJ/mol)
trifluoromethyl: O=C(CC(F)(F)F)Nc1cccc(C(F)(F)F)c1, [OH+]=C(CC(F)(F)F)Nc1cccc(C(F)(F)F)c1, 835.0
bromo: O=C(CC(F)(F)F)Nc1cccc(Br)c1, [OH+]=C(CC(F)(F)F)Nc1cccc(Br)c1, 844.4
methyl: Cc1cccc(NC(=O)CC(F)(F)F)c1, Cc1cccc(NC(=[OH+])CC(F)(F)F)c1, 862.8
ethyl: CCc1cccc(NC(=O)CC(F)(F)F)c1, CCc1cccc(NC(=[OH+])CC(F)(F)F)c1, 863.9
methoxy: COc1cccc(NC(=O)CC(F)(F)F)c1, COc1cccc(NC(=[OH+])CC(F)(F)F)c1, 875.6